Computed positions (Å) and forces (eV/Å, ±0.009), a distorted molecule. Atoms in the order of the SMILES, hydrogens last

## COc1ccc(/C(C)=C\CC(=O)O)cc1

Energy above the relaxed shape: 1.902 eV

{"atoms": ["C", "O", "C", "C", "C", "C", "C", "C", "C", "C", "C", "O", "O", "C", "C", "H", "H", "H", "H", "H", "H", "H", "H", "H", "H", "H", "H", "H", "H"],
 "positions": [[-2.967, -2.298, -2.745], [-2.392, -2.79, -1.55], [-1.279, -1.844, -0.825], [-0.924, -2.502, 0.241], [0.033, -1.777, 0.927], [0.469, -0.527, 0.464], [1.501, 0.232, 1.211], [2.745, -0.526, 1.585], [1.373, 1.523, 1.552], [0.175, 2.395, 1.298], [0.488, 3.418, 0.238], [0.143, 3.371, -0.915], [1.254, 4.419, 0.722], [-0.074, -0.048, -0.725], [-1.035, -0.773, -1.432], [-3.486, -1.352, -2.573], [-2.211, -2.159, -3.52], [-3.68, -3.05, -3.065], [-1.269, -3.459, 0.605], [0.435, -2.181, 1.846], [3.236, -0.915, 0.692], [2.508, -1.384, 2.214], [3.443, 0.109, 2.124], [2.197, 1.999, 2.072], [-0.677, 1.81, 0.962], [-0.085, 2.927, 2.213], [1.442, 5.001, -0.024], [0.25, 0.904, -1.12], [-1.428, -0.365, -2.351]],
 "forces": [[0.48, 0.105, 0.618], [1.717, 1.368, 1.203], [-8.281, -8.308, -4.236], [2.506, -0.343, 3.793], [0.536, -0.308, 1.019], [-0.004, 0.091, -0.083], [0.042, 0.063, 0.026], [-0.028, -0.01, -0.038], [-0.006, -0.042, -0.008], [-0.017, -0.02, 0.006], [0.006, 0.046, -0.074], [0.01, -0.018, 0.053], [-0.012, -0.022, 0.002], [0.718, 1.167, -0.054], [2.739, 6.257, -1.672], [-0.098, 0.061, -0.114], [-0.02, 0.027, -0.168], [-0.057, -0.033, -0.05], [-0.239, 0.177, -0.487], [0.097, 0.081, 0.063], [0.006, 0.002, 0.004], [0.001, -0.013, 0.018], [0.008, 0.009, 0.002], [-0.014, -0.011, -0.007], [0.014, 0.023, 0.008], [-0.002, -0.005, 0.005], [-0.002, -0.003, 0.001], [0.101, 0.078, 0.071], [-0.198, -0.422, 0.098]]}